Effects of one substituent (computed, isolated molecules, 298.15 K, ±0.5 kcal/mol)

Bond dissociation enthalpy:

substituent: molecule | product | bond dissociation enthalpy (kcal/mol)
methoxy: COCC(C)CN(C)C | C[CH]COC + [CH2]N(C)C | 80.8
dimethylamino: CC(CN(C)C)CN(C)C | C[CH]CN(C)C + [CH2]N(C)C | 79.3
carboxy: CC(CC(=O)O)CN(C)C | C[CH]CC(=O)O + [CH2]N(C)C | 81.2
methoxycarbonyl: COC(=O)CC(C)CN(C)C | C[CH]CC(=O)OC + [CH2]N(C)C | 81.7
fluoro: CC(CF)CN(C)C | C[CH]CF + [CH2]N(C)C | 80.6
acetamido: CC(=O)NCC(C)CN(C)C | C[CH]CNC(C)=O + [CH2]N(C)C | 82.7
isopropyl: CC(C)CC(C)CN(C)C | C[CH]CC(C)C + [CH2]N(C)C | 79.0
vinyl: C=CCC(C)CN(C)C | C=CC[CH]C + [CH2]N(C)C | 80.3

Deprotonation enthalpy:

substituent: molecule | product | deprotonation enthalpy (kcal/mol)
formyl: O=CCC(=O)C(=O)CCCO | O=CCC(=O)C(=O)[CH-]CCO | 339.5
carbamoyl: NC(=O)CC(=O)C(=O)CCCO | NC(=O)CC(=O)C(=O)[CH-]CCO | 331.3
propynyl: CC#CCC(=O)C(=O)CCCO | CC#CCC(=O)C(=O)[CH-]CCO | 338.5
H: CC(=O)C(=O)CCCO | CC(=O)C(=O)[CH-]CCO | 341.6
methyl: CCC(=O)C(=O)CCCO | CCC(=O)C(=O)[CH-]CCO | 341.5
phenyl: O=C(CCCO)C(=O)Cc1ccccc1 | O=C([CH-]CCO)C(=O)Cc1ccccc1 | 338.8
2-furyl: O=C(CCCO)C(=O)Cc1ccco1 | O=C([CH-]CCO)C(=O)Cc1ccco1 | 346.4

Proton affinity:

substituent: molecule | product | proton affinity (kcal/mol)
methoxy: COC1CC(=O)N(Cl)C1 | COC1CC(=[OH+])N(Cl)C1 | 209.8
acetamido: CC(=O)NC1CC(=O)N(Cl)C1 | CC(=O)NC1CC(=[OH+])N(Cl)C1 | 214.4
acetoxy: CC(=O)OC1CC(=O)N(Cl)C1 | CC(=O)OC1CC(=[OH+])N(Cl)C1 | 209.4
methylsulfonyl: CS(=O)(=O)C1CC(=O)N(Cl)C1 | CS(=O)(=O)C1CC(=[OH+])N(Cl)C1 | 205.1
bromo: O=C1CC(Br)CN1Cl | [OH+]=C1CC(Br)CN1Cl | 204.1
H: O=C1CCCN1Cl | [OH+]=C1CCCN1Cl | 208.2
dimethylamino: CN(C)C1CC(=O)N(Cl)C1 | CN(C)C1CC(=[OH+])N(Cl)C1 | 209.8
aminomethyl: NCC1CC(=O)N(Cl)C1 | NCC1CC(=[OH+])N(Cl)C1 | 213.0